# Enthalpies of isomers, calculated (isolated molecules, 298.15 K)

## C4H7NO3S (±0.008 eV)

isomer	ΔH relative to the lowest isomer listed (eV)
C[S@](=O)C[C@@H](C=O)N=O	0.022
C[S@](=O)C[C@H](C=O)N=O	0.000

## C7H11N (±0.008 eV)

isomer	ΔH relative to the lowest isomer listed (eV)
C=C/C=C\C=C\CN	0.065
C=C/C=C/C=C\CN	0.067
C=C/C=C/C=C/CN	0.000
C=C/C=C\C=C/CN	0.141

## C16H30N2S (±0.013 eV)

isomer	ΔH relative to the lowest isomer listed (eV)
C1CCCC(NC[C@H]2CN[C@H]3CCSCC[C@@H]23)CC1	0.203
C1CCCC(NC[C@H]2CN[C@@H]3CCSCC[C@@H]23)CC1	0.074
C1CCCC(NC[C@H]2CN[C@@H]3CCSCC[C@H]23)CC1	0.044
C1CCCC(NC[C@H]2CN[C@H]3CCSCC[C@H]23)CC1	0.000

## C11H10F3NO2 (±0.012 eV)

isomer	ΔH relative to the lowest isomer listed (eV)
Cc1ccc(CC(=O)O/N=C/C(F)(F)F)cc1	0.000
Cc1ccc(CC(=O)O/N=C\C(F)(F)F)cc1	0.081

## C6H6S2 (±0.008 eV)

isomer	ΔH relative to the lowest isomer listed (eV)
S/C=C/c1cccs1	0.000
S/C=C\c1cccs1	0.013

## C6H13N3 (±0.008 eV)

isomer	ΔH relative to the lowest isomer listed (eV)
C1C[C@H]2NCNC[C@H]2N1	0.000
C1C[C@@H]2NCNC[C@H]2N1	0.026

## C12H12O3 (±0.011 eV)

isomer	ΔH relative to the lowest isomer listed (eV)
CC(=O)[C@H]1C[C@@H](c2ccccc2)C(=O)O1	0.000
CC(=O)[C@H]1C[C@H](c2ccccc2)C(=O)O1	0.008

## C13H15N3O2S (±0.04 eV)

isomer	ΔH relative to the lowest isomer listed (eV)
COc1nccc2sc(NC[C@H]3[C@@H]4CCO[C@@H]43)nc12	1.707
COC(=O)c1csc(N[C@H](C)c2cccc(N)c2)n1	0.000
Cc1ccc(S(=O)(=O)Nc2nnccc2C)c(C)c1	1.257